Computed positions (Å) and forces (kJ/mol/Å, ±0.9), a distorted molecule. Atoms in the order of the SMILES, hydrogens last

**C#CCC[C@@H](C=O)S(C)(=O)=O**

Energy above the relaxed shape: 669.1 kJ/mol

atom,x (Å),y (Å),z (Å),Fx (kJ/mol/Å),Fy (kJ/mol/Å),Fz (kJ/mol/Å)
C1,1.547,-2.732,1.397,76.0,-127.1,113.5
C2,1.578,-2.253,0.243,91.2,-9.3,254.8
C3,1.619,-1.518,-1.069,-607.2,-239.7,61.7
C4,1.014,-0.096,-1.008,296.8,-158.9,905.7
C5,-0.468,0.036,-0.088,1232.2,936.3,301.0
C6,-0.088,-0.168,1.340,-760.9,-244.6,226.0
O7,-1.164,-0.684,1.998,548.5,235.1,-209.8
S8,-0.778,1.781,-0.552,28.5,-58.5,895.1
C9,-2.439,1.909,0.064,-110.1,-207.0,-263.9
O10,0.090,2.673,0.247,-174.2,-173.5,-106.8
O11,-0.678,1.815,-1.887,-1.5,73.5,-793.9
H12,1.674,-3.378,2.560,-63.6,246.0,-438.0
H13,0.552,-2.149,-1.464,308.0,117.6,-21.9
H14,2.495,-1.735,-1.645,16.9,19.9,-36.2
H15,0.941,0.417,-1.837,-0.9,224.7,-408.0
H16,1.916,0.437,-0.102,-255.0,-69.2,-296.9
H17,-0.936,-0.622,-0.441,-777.3,-876.7,-468.7
H18,0.805,0.156,1.845,27.7,3.8,0.9
H19,-2.630,2.932,-0.135,-79.1,98.7,47.5
H20,-3.254,1.183,-0.522,240.4,186.7,130.0
H21,-2.327,1.564,1.060,-36.5,22.4,107.7

Bond to hydrogen, length, relaxed length, force on H away from its neighbour:
C1–H12 1.336 1.062 -506.1
C3–H13 1.301 1.091 -303.0
C3–H14 1.071 1.090 29.3
C4–H15 0.978 1.089 464.0
C4–H16 1.385 1.091 -386.9
C5–H17 0.881 1.091 1255.1
C6–H18 1.076 1.100 24.6
C9–H19 1.060 1.087 100.6
C9–H20 1.239 1.085 -329.1
C9–H21 1.060 1.085 90.1